**Bonds broken and formed, calculated (isolated molecules, 298.15 K, bond dissociation enthalpies in kcal/mol, machine-learned potential, ±0.6 kcal/mol)**

COCC(=O)c1cccc(Br)c1 + N (ammonia) → NC(=O)c1cccc(Br)c1 + COC (dimethyl ether); broken C-C in COCC(=O)c1cccc(Br)c1 78.8, N-H in N (ammonia) 107.2; formed C-N in NC(=O)c1cccc(Br)c1 98.4, C-H in COC (dimethyl ether) 96.1; ΔH 186.0 - 194.5 = -8.5 kcal/mol